**Bonds broken and formed, calculated (isolated molecules, 298.15 K, bond dissociation enthalpies in kJ/mol, machine-learned potential, ±2 kJ/mol)**

C1CC1C1NC1C1CO1 + ClCl (chlorine) -> ClC1CO1 (chlorooxirane) + ClC1NC1C1CC1: ΔH -74 kJ/mol
  broken: C-C in C1CC1C1NC1C1CO1 436, Cl-Cl in ClCl (chlorine) 242
  formed: C-Cl in ClC1CO1 (chlorooxirane) 373, C-Cl in ClC1NC1C1CC1 379